Electron affinities of radicals (calculated, isolated molecules, 298.15 K, ±1.9 kJ/mol):

| radical | anion | electron affinity (kJ/mol) |
| --- | --- | --- |
| N#C[C](O)CC(N)=O | N#C[C-](O)CC(N)=O | 133 |
| N#CC([O])CC(N)=O | N#CC([O-])CC(N)=O | 350 |
| N#CC(O)[CH]C(N)=O | N#CC(O)[CH-]C(N)=O | 245 |
| N#CC(O)CC([NH])=O | N#CC(O)CC([NH-])=O | 362 |
| NC(C[S])[N+](=O)[O-] | NC(C[S-])[N+](=O)[O-] | 261 |
| [NH]C1CC(=O)N(O)C1 | [NH-]C1CC(=O)N(O)C1 | 151 |
| NC1[CH]C(=O)N(O)C1 | NC1[CH-]C(=O)N(O)C1 | 207 |
| NC1CC(=O)N([O])C1 | NC1CC(=O)N([O-])C1 | 164 |
| [C]#CC=CN(C)C | [C-]#CC=CN(C)C | 224 |
| [NH]Cc1ccc(C=O)s1 | [NH-]Cc1ccc(C=O)s1 | 147 |